Geometry and vibrations, computed (gas phase, Å, at the energy minimum)

**C[C@@H](CCN)OC[P@](C)c1nnncc1S(C)(=O)=O, C10H19N4O3PS**

38
C10H19N4O3PS
C 0.556 -1.448 0.379
N 1.291 1.903 1.485
H 3.341 2.165 -2.668
C 2.946 1.156 -2.739
H 3.276 0.153 2.461
C -1.660 -1.586 1.236
C -2.313 -0.231 -0.815
P 2.117 -0.471 0.426
O -0.395 -0.907 1.268
H 0.186 -1.486 -0.645
H -2.853 0.189 1.216
H 2.837 -1.559 2.419
H 3.381 0.490 -1.998
H -3.650 -1.230 0.547
N -2.111 -1.369 -1.710
H 3.084 0.759 -3.743
H -1.584 -1.083 -2.524
H 0.128 3.680 -1.597
C 0.472 3.131 -0.732
H -3.061 0.480 -1.180
H -2.999 -2.433 2.697
O 0.649 2.186 -3.390
H -1.284 -2.600 3.099
O 0.700 -0.133 -2.508
H -2.998 -1.731 -2.033
H -1.369 0.310 -0.753
C -2.029 -1.937 2.662
H -1.550 -2.493 0.639
H -2.080 -1.032 3.266
C 1.393 1.224 0.325
S 1.202 1.210 -2.500
H 1.605 -0.327 2.812
N 0.336 3.733 0.452
C -2.700 -0.688 0.582
H 0.840 -2.468 0.674
C 1.025 1.870 -0.856
N 0.788 3.122 1.532
C 2.483 -0.549 2.213

Vibrational wavenumbers, cm⁻¹: 30, 36, 47, 65, 73, 92, 102, 118, 137, 150, 156, 189, 204, 213, 218, 226, 246, 251, 261, 270, 284, 296, 308, 339, 388, 407, 408, 409, 468, 478, 516, 549, 555, 568, 697, 717, 747, 769, 789, 796, 814, 845, 854, 878, 907, 910, 936, 953, 977, 980, 984, 987, 989, 1050, 1051, 1102, 1114, 1131, 1152, 1165, 1177, 1192, 1200, 1252, 1256, 1288, 1318, 1328, 1335, 1342, 1353, 1361, 1376, 1404, 1412, 1416, 1426, 1454, 1460, 1466, 1468, 1474, 1494, 1501, 1506, 1514, 1519, 1560, 1654, 2975, 2998, 3024, 3039, 3047, 3050, 3054, 3072, 3098, 3107, 3120, 3123, 3135, 3161, 3164, 3174, 3212, 3507, 3596
Zero-point energy: 798.6 kJ/mol
Entropy at 298.15 K (vibrations below 60 cm^-1 counted as 60): 632.2 J/(mol K)
Rotational constants (GHz): 0.399, 0.272, 0.236

**C=CC[C@@H](C#N)C[Si](C)(C)C, C9H17NSi**

28
C9H17NSi
H -1.250 -0.456 3.659
N -2.713 0.050 0.938
H 1.480 0.296 2.433
H -0.960 -1.954 -1.347
H 0.123 -1.793 5.153
H -0.354 -1.908 -2.998
C -0.172 -0.467 3.542
C -1.559 -0.028 0.977
H 1.596 1.900 -2.894
H 0.115 1.405 2.550
H 1.649 -1.237 4.271
C -0.093 -0.101 1.037
H 1.630 0.592 -0.010
C 1.426 0.827 -2.992
C 0.546 0.712 -0.098
H 1.180 0.625 -4.035
H 2.364 0.317 -2.766
Si 0.050 0.254 -1.865
C 0.571 -1.206 4.365
H -1.790 0.875 -3.384
H 0.167 -1.156 0.916
H -2.374 0.770 -1.720
H 0.772 -2.117 -1.660
C -1.542 1.096 -2.344
H 0.342 1.774 0.066
H -1.455 2.179 -2.248
C -0.138 -1.602 -1.974
C 0.390 0.355 2.426

Vibrational wavenumbers, cm⁻¹: 29, 49, 69, 97, 104, 138, 154, 168, 174, 184, 195, 199, 220, 236, 246, 305, 354, 423, 531, 563, 613, 667, 676, 681, 703, 708, 722, 775, 787, 828, 868, 874, 881, 943, 949, 967, 1026, 1052, 1067, 1140, 1173, 1222, 1255, 1290, 1292, 1300, 1310, 1325, 1351, 1373, 1452, 1458, 1461, 1462, 1462, 1471, 1474, 1480, 1488, 1695, 2284, 3017, 3024, 3026, 3028, 3032, 3048, 3069, 3091, 3106, 3106, 3109, 3110, 3111, 3125, 3142, 3156, 3238
Zero-point energy: 621.9 kJ/mol
Entropy at 298.15 K (vibrations below 60 cm^-1 counted as 60): 518.7 J/(mol K)
Rotational constants (GHz): 1.609, 0.478, 0.429

**CC(=O)C[C@@H]1CC[C@@H]1[N+](=O)[O-], C7H11NO3**

22
C7H11NO3
H 2.151 0.514 -2.455
C 1.402 0.374 -0.439
C 0.462 -0.815 -1.983
H -2.384 1.416 2.876
O 1.949 -1.659 0.598
C 1.888 -0.266 -1.744
N 1.606 -0.498 0.757
C -1.129 -0.179 0.043
C -0.058 0.208 -0.947
H 1.727 1.363 -0.138
H -2.858 -0.163 2.185
H 2.698 -0.982 -1.657
H -1.270 0.028 2.917
H -0.863 -1.086 0.592
C -2.039 0.540 2.336
O -1.217 2.099 0.730
H 0.056 -0.746 -2.988
H -0.329 1.146 -1.429
H -2.056 -0.409 -0.491
O 1.335 0.007 1.839
H 0.369 -1.836 -1.619
C -1.440 0.944 1.019

Vibrational wavenumbers, cm⁻¹: 51, 57, 73, 105, 146, 177, 186, 312, 323, 346, 448, 473, 481, 584, 632, 697, 737, 776, 826, 856, 881, 917, 956, 964, 979, 1007, 1063, 1098, 1125, 1156, 1192, 1210, 1217, 1258, 1268, 1277, 1303, 1328, 1349, 1390, 1404, 1416, 1471, 1473, 1476, 1486, 1501, 1598, 1775, 3030, 3043, 3073, 3080, 3089, 3102, 3114, 3140, 3159, 3164, 3165
Zero-point energy: 472.4 kJ/mol
Entropy at 298.15 K (vibrations below 60 cm^-1 counted as 60): 436.3 J/(mol K)
Rotational constants (GHz): 1.744, 0.898, 0.727

**O=[N+]([O-])CCCCCF, C5H10FNO2**

19
C5H10FNO2
C 1.266 -0.858 -0.717
C 0.711 0.549 -0.862
O 0.553 -1.702 -2.757
C -0.440 0.943 2.039
H 0.846 0.871 -1.894
H -0.463 2.024 1.892
H -1.366 0.120 -1.206
H 2.280 -0.922 -1.102
F 0.905 0.569 2.104
H -1.050 1.726 -0.598
C -0.764 0.678 -0.485
H -0.879 0.702 3.005
H 1.218 -1.221 0.303
O -0.287 -2.579 -0.960
C -1.138 0.210 0.920
N 0.453 -1.800 -1.543
H -0.960 -0.860 1.035
H -2.211 0.357 1.060
H 1.326 1.192 -0.233

Vibrational wavenumbers, cm⁻¹: 38, 60, 76, 122, 152, 221, 307, 352, 431, 479, 512, 633, 716, 789, 796, 890, 905, 919, 980, 1016, 1041, 1113, 1117, 1153, 1205, 1224, 1267, 1296, 1333, 1364, 1382, 1404, 1412, 1423, 1432, 1480, 1489, 1501, 1502, 1523, 1607, 3034, 3046, 3054, 3065, 3076, 3095, 3110, 3115, 3119, 3190
Zero-point energy: 416.1 kJ/mol
Entropy at 298.15 K (vibrations below 60 cm^-1 counted as 60): 408.2 J/(mol K)
Rotational constants (GHz): 2.990, 0.887, 0.878

**Cc1ccc(CO[SiH2][C@@H]2CO2)cc1, C10H14O2Si**

27
C10H14O2Si
H 0.860 0.367 3.786
C 1.450 -0.465 -0.529
C 0.752 0.632 -1.018
H -1.049 -2.436 -0.302
H -1.393 -1.715 1.352
Si -2.106 -0.337 -2.176
O -3.029 -1.740 0.004
H 2.316 -0.547 3.392
O -1.060 0.847 -2.622
H 0.786 1.604 -2.931
C -2.230 -0.566 -0.330
H 0.431 2.350 1.892
C -1.638 -1.753 0.298
H 2.324 -1.416 1.185
C 0.349 0.722 -2.464
C 1.782 -0.553 0.822
H -2.414 0.276 0.330
C 1.418 0.451 1.713
H 1.732 -1.264 -1.205
C 0.719 1.556 1.215
H -1.667 -1.645 -2.713
H 2.369 1.213 3.481
C 1.761 0.363 3.173
C 0.392 1.647 -0.129
H 0.709 -0.160 -3.002
H -3.408 0.064 -2.726
H -0.157 2.504 -0.497

Vibrational wavenumbers, cm⁻¹: 8, 20, 43, 52, 78, 106, 141, 191, 227, 261, 288, 318, 367, 394, 413, 474, 564, 628, 649, 705, 716, 759, 760, 784, 811, 831, 853, 857, 903, 915, 961, 962, 978, 989, 997, 1026, 1043, 1066, 1085, 1116, 1131, 1161, 1172, 1200, 1234, 1247, 1258, 1278, 1331, 1347, 1354, 1402, 1418, 1444, 1494, 1504, 1516, 1523, 1555, 1626, 1666, 2228, 2287, 3024, 3040, 3089, 3104, 3106, 3120, 3128, 3166, 3168, 3183, 3186, 3199
Zero-point energy: 569.6 kJ/mol
Entropy at 298.15 K (vibrations below 60 cm^-1 counted as 60): 495.8 J/(mol K)
Rotational constants (GHz): 1.056, 0.523, 0.413